**Calculated electron affinities of radicals (isolated molecules, 298.15 K, from a machine-learned potential, ±3 kJ/mol)**

| radical | anion | electron affinity (kJ/mol) |
| --- | --- | --- |
| [C]#CC(F)C(COC(=O)C1CCCCC1)c1ccccn1 | [C-]#CC(F)C(COC(=O)C1CCCCC1)c1ccccn1 | 343.9 |
| C#CC(F)C(COC(=O)[C]1CCCCC1)c1ccccn1 | C#CC(F)C(COC(=O)[C-]1CCCCC1)c1ccccn1 | 170.2 |
| [C]#CC(N)(C(=O)OC)c1cccc(OC2CCCCC2)n1 | [C-]#CC(N)(C(=O)OC)c1cccc(OC2CCCCC2)n1 | 334.7 |
| C#CC([NH])(C(=O)OC)c1cccc(OC2CCCCC2)n1 | C#CC([NH-])(C(=O)OC)c1cccc(OC2CCCCC2)n1 | 186.1 |
| [C]#CC(N)(SC)c1ccco1 | [C-]#CC(N)(SC)c1ccco1 | 327.5 |